**Conformers (computed, isolated molecules, atoms numbered as in the SMILES, hydrogens last, ±0.1 kcal/mol)**

OB(O)CO/C=C/C(F)F:

conformer: shape | relative energy (kcal/mol)
1: H11-O1-B2-O3 -180°; O1-B2-O3-H12 0°; O1-B2-C4-O5 -1°; B2-C4-O5-C6 178°; C4-O5-C6-C7 1° | 0.00
2: H11-O1-B2-O3 -1°; O1-B2-O3-H12 -179°; O1-B2-C4-O5 169°; B2-C4-O5-C6 -78°; C4-O5-C6-C7 1° | 1.77
3: H11-O1-B2-O3 -179°; O1-B2-O3-H12 -180°; O1-B2-C4-O5 -11°; B2-C4-O5-C6 -79°; C4-O5-C6-C7 1° | 5.74
4: H11-O1-B2-O3 -2°; O1-B2-O3-H12 -4°; O1-B2-C4-O5 155°; B2-C4-O5-C6 -68°; C4-O5-C6-C7 -4° | 5.83
5: H11-O1-B2-O3 -2°; O1-B2-O3-H12 0°; O1-B2-C4-O5 -6°; B2-C4-O5-C6 70°; C4-O5-C6-C7 176° | 8.38

OB(O)CO/C=C\C(F)F:

1: H11-O1-B2-O3 0°; O1-B2-O3-H12 180°; O1-B2-C4-O5 176°; B2-C4-O5-C6 169°; C4-O5-C6-C7 164° | 0.00
2: H11-O1-B2-O3 179°; O1-B2-O3-H12 -1°; O1-B2-C4-O5 -6°; B2-C4-O5-C6 -82°; C4-O5-C6-C7 164° | 1.14
3: H11-O1-B2-O3 180°; O1-B2-O3-H12 -180°; O1-B2-C4-O5 -1°; B2-C4-O5-C6 178°; C4-O5-C6-C7 174° | 3.05
4: H11-O1-B2-O3 0°; O1-B2-O3-H12 1°; O1-B2-C4-O5 -175°; B2-C4-O5-C6 -72°; C4-O5-C6-C7 174° | 5.87

OB(O)CO/C=C/C1CCC1:

1: H12-O1-B2-O3 0°; O1-B2-O3-H13 -180°; O1-B2-C4-O5 -180°; B2-C4-O5-C6 -180°; C4-O5-C6-C7 0° | 0.00
2: H12-O1-B2-O3 -178°; O1-B2-O3-H13 0°; O1-B2-C4-O5 -14°; B2-C4-O5-C6 -76°; C4-O5-C6-C7 1° | 1.57
3: H12-O1-B2-O3 180°; O1-B2-O3-H13 0°; O1-B2-C4-O5 2°; B2-C4-O5-C6 -175°; C4-O5-C6-C7 -159° | 2.02

OB(O)CO/C=C/[C@H]1CO1:

1: H11-O1-B2-O3 0°; O1-B2-O3-H12 180°; O1-B2-C4-O5 -179°; B2-C4-O5-C6 -179°; C4-O5-C6-C7 -2° | 0.00
2: H11-O1-B2-O3 0°; O1-B2-O3-H12 -178°; O1-B2-C4-O5 169°; B2-C4-O5-C6 -77°; C4-O5-C6-C7 2° | 1.71
3: H11-O1-B2-O3 -180°; O1-B2-O3-H12 -180°; O1-B2-C4-O5 -180°; B2-C4-O5-C6 -179°; C4-O5-C6-C7 -1° | 2.71

OB(O)CO/C=C/CF:

1: H10-O1-B2-O3 0°; O1-B2-O3-H11 -180°; O1-B2-C4-O5 179°; B2-C4-O5-C6 180°; C4-O5-C6-C7 1° | 0.00
2: H10-O1-B2-O3 0°; O1-B2-O3-H11 -178°; O1-B2-C4-O5 168°; B2-C4-O5-C6 -77°; C4-O5-C6-C7 2° | 1.69
3: H10-O1-B2-O3 3°; O1-B2-O3-H11 2°; O1-B2-C4-O5 22°; B2-C4-O5-C6 71°; C4-O5-C6-C7 2° | 6.55

OB(O)CO/C=C\CF:

1: H10-O1-B2-O3 179°; O1-B2-O3-H11 -1°; O1-B2-C4-O5 -3°; B2-C4-O5-C6 -83°; C4-O5-C6-C7 147° | 0.00
2: H10-O1-B2-O3 180°; O1-B2-O3-H11 0°; O1-B2-C4-O5 -1°; B2-C4-O5-C6 174°; C4-O5-C6-C7 162° | 0.67
3: H10-O1-B2-O3 180°; O1-B2-O3-H11 0°; O1-B2-C4-O5 2°; B2-C4-O5-C6 -177°; C4-O5-C6-C7 -174° | 1.67